Computed bond dissociation enthalpy by substituent (isolated molecules, 298.15 K, machine-learned potential, ±0.5 kcal/mol):

| substituent | molecule | product | bond dissociation enthalpy (kcal/mol) |
| --- | --- | --- | --- |
| formyl | COC(=O)CC(N)C=O | [CH2]C(=O)OC + N[CH]C=O | 62.2 |
| isopropenyl | C=C(C)C(N)CC(=O)OC | C=C(C)[CH]N + [CH2]C(=O)OC | 67.5 |
| fluoromethyl | COC(=O)CC(N)CF | [CH2]C(=O)OC + N[CH]CF | 79.3 |
| aminomethyl | COC(=O)CC(N)CN | [CH2]C(=O)OC + N[CH]CN | 79.5 |
| allyl | C=CCC(N)CC(=O)OC | C=CC[CH]N + [CH2]C(=O)OC | 80.1 |
| H | COC(=O)CCN | [CH2]C(=O)OC + [CH2]N | 80.2 |
| methoxymethyl | COCC(N)CC(=O)OC | COC[CH]N + [CH2]C(=O)OC | 80.7 |
| hydroxy | COC(=O)CC(N)O | [CH2]C(=O)OC + N[CH]O | 85.5 |

| substituent | molecule | product | bond dissociation enthalpy (kcal/mol) |
| --- | --- | --- | --- |
| dimethylamino | CN(C)c1cccc2ccccc12 (1-dimethylaminonaphthalene) | CN(C)c1cccc2cc[c]cc12 + [H] | 112.5 |
| formyl | O=Cc1cccc2ccccc12 (1-formylnaphthalene) | O=Cc1cccc2cc[c]cc12 + [H] | 112.6 |
| phenyl | c1ccc(-c2cccc3ccccc23)cc1 (1-phenylnaphthalene) | [c]1ccc2cccc(-c3ccccc3)c2c1 + [H] | 112.6 |
| methyl | Cc1cccc2ccccc12 (1-methylnaphthalene) | Cc1cccc2cc[c]cc12 + [H] | 112.6 |
| hydroxymethyl | OCc1cccc2ccccc12 (1-hydroxymethylnaphthalene) | OCc1cccc2cc[c]cc12 + [H] | 112.6 |
| carbamoyl | NC(=O)c1cccc2ccccc12 (1-carbamoylnaphthalene) | NC(=O)c1cccc2cc[c]cc12 + [H] | 112.7 |
| aminomethyl | NCc1cccc2ccccc12 (1-aminomethylnaphthalene) | NCc1cccc2cc[c]cc12 + [H] | 112.7 |
| H | c1ccc2ccccc2c1 (naphthalene) | [c]1ccc2ccccc2c1 + [H] | 112.8 |
| amino | Nc1cccc2ccccc12 (1-aminonaphthalene) | Nc1cccc2cc[c]cc12 + [H] | 112.8 |
| acetoxy | CC(=O)Oc1cccc2ccccc12 (1-acetoxynaphthalene) | CC(=O)Oc1cccc2cc[c]cc12 + [H] | 112.8 |
| bromo | Brc1cccc2ccccc12 (1-bromonaphthalene) | Brc1cccc2cc[c]cc12 + [H] | 112.9 |
| cyano | N#Cc1cccc2ccccc12 (1-cyanonaphthalene) | N#Cc1cccc2cc[c]cc12 + [H] | 113.1 |